Bond dissociation enthalpy by substituent (computed, isolated molecules, 298.15 K, ±0.02 eV)

substituent      molecule                 product                           bond dissociation enthalpy (eV)
trifluoromethyl  CC(C)CC(=O)CC(F)(F)F     CC(C)[CH]C(=O)CC(F)(F)F + [H]     3.957
fluoro           CC(C)CC(=O)CF            CC(C)[CH]C(=O)CF + [H]            3.957
formyl           CC(C)CC(=O)CC=O          CC(C)[CH]C(=O)CC=O + [H]          3.962
methylsulfonyl   CC(C)CC(=O)CS(C)(=O)=O   CC(C)[CH]C(=O)CS(C)(=O)=O + [H]   3.967
peroxycarboxy    CC(C)CC(=O)CC(=O)OO      CC(C)[CH]C(=O)CC(=O)OO + [H]      3.969
benzyl           CC(C)CC(=O)CCc1ccccc1    CC(C)[CH]C(=O)CCc1ccccc1 + [H]    3.982
4-fluorophenyl   CC(C)CC(=O)Cc1ccc(F)cc1  CC(C)[CH]C(=O)Cc1ccc(F)cc1 + [H]  4.003
diazomethyl      CC(C)CC(=O)CC=[N+]=[N-]  CC(C)[CH]C(=O)CC=[N+]=[N-] + [H]  4.019